Bond strengths, computed (gas phase, 298.15 K, some bonds left out, ±0.5 kcal/mol)

CS(=O)(=O)CNC(=O)NCC=O:

bond: radicals formed | bond dissociation enthalpy (kcal/mol)
C-S: [CH3] + O=CCNC(=O)NC[S](=O)=O | 71.6
C-S: C[S](=O)=O + [CH2]NC(=O)NCC=O | 67.1
C-N: [CH2]S(C)(=O)=O + [NH]C(=O)NCC=O | 95.7
C-N: CS(=O)(=O)C[NH] + O=[C]NCC=O | 97.2
C-N: CS(=O)(=O)CN[C]=O + [NH]CC=O | 97.8
C-N: CS(=O)(=O)CNC([NH])=O + [CH2]C=O | 86.2
C-C: [CH2]NC(=O)NCS(C)(=O)=O + [CH]=O | 78.5
C-H: [CH2]S(=O)(=O)CNC(=O)NCC=O + [H] | 104.1
C-H: CS(=O)(=O)[CH]NC(=O)NCC=O + [H] | 93.3
N-H: CS(=O)(=O)C[N]C(=O)NCC=O + [H] | 106.1
N-H: CS(=O)(=O)CNC(=O)[N]CC=O + [H] | 104.7
C-H: CS(=O)(=O)CNC(=O)N[CH]C=O + [H] | 79.9
C-H: CS(=O)(=O)CNC(=O)NC[C]=O + [H] | 91.1

CC(O)Br:

C-C: [CH3] + O[CH]Br | 89.3
C-O: C[CH]Br + [OH] | 96.7
C-Br: C[CH]O + [Br] | 69.8
C-H: [CH2]C(O)Br + [H] | 100.3
C-H: C[C](O)Br + [H] | 95.0
O-H: CC([O])Br + [H] | 106.2

CC(C)c1csc(C(Br)N(c2cccc(C=O)n2)C(C)C)c1:

C-C: [CH3] + C[CH]c1csc(C(Br)N(c2cccc(C=O)n2)C(C)C)c1 | 76.0
C-C: C[CH]C + CC(C)N(c1cccc(C=O)n1)C(Br)c1c[c]cs1 | 103.1
C-C: CC(C)c1c[c]sc1 + CC(C)N([CH]Br)c1cccc(C=O)n1 | 100.2
C-Br: CC(C)c1csc([CH]N(c2cccc(C=O)n2)C(C)C)c1 + [Br] | 52.3
C-N: CC(C)c1csc([CH]Br)c1 + CC(C)[N]c1cccc(C=O)n1 | 61.7
C-N: CC(C)[N]C(Br)c1cc(C(C)C)cs1 + O=Cc1ccc[c]n1 | 94.8
C-C: CC(C)c1csc(C(Br)N(c2ccc[c]n2)C(C)C)c1 + [CH]=O | 93.6
C-N: CC(C)c1csc(C(Br)[N]c2cccc(C=O)n2)c1 + C[CH]C | 74.7
C-C: C[CH]N(c1cccc(C=O)n1)C(Br)c1cc(C(C)C)cs1 + [CH3] | 84.9
C-H: [CH2]C(C)c1csc(C(Br)N(c2cccc(C=O)n2)C(C)C)c1 + [H] | 100.6
C-H: C[C](C)c1csc(C(Br)N(c2cccc(C=O)n2)C(C)C)c1 + [H] | 86.7
C-H: CC(C)c1[c]sc(C(Br)N(c2cccc(C=O)n2)C(C)C)c1 + [H] | 117.2
C-H: CC(C)c1csc([C](Br)N(c2cccc(C=O)n2)C(C)C)c1 + [H] | 81.1
C-H: CC(C)c1csc(C(Br)N(c2[c]ccc(C=O)n2)C(C)C)c1 + [H] | 111.5
C-H: CC(C)c1csc(C(Br)N(c2c[c]cc(C=O)n2)C(C)C)c1 + [H] | 112.2
C-H: CC(C)c1csc(C(Br)N(c2cc[c]c(C=O)n2)C(C)C)c1 + [H] | 116.2
C-H: CC(C)c1csc(C(Br)N(c2cccc([C]=O)n2)C(C)C)c1 + [H] | 91.3
C-H: C[C](C)N(c1cccc(C=O)n1)C(Br)c1cc(C(C)C)cs1 + [H] | 94.5
C-H: [CH2]C(C)N(c1cccc(C=O)n1)C(Br)c1cc(C(C)C)cs1 + [H] | 100.6
C-H: CC(C)c1[c]c(C(Br)N(c2cccc(C=O)n2)C(C)C)sc1 + [H] | 114.8

COCCCOP(=O)(OC)OC:

C-O: [CH3] + COP(=O)(OC)OCCC[O] | 83.3
C-O: C[O] + [CH2]CCOP(=O)(OC)OC | 86.1
C-C: [CH2]OC + [CH2]COP(=O)(OC)OC | 88.2
C-C: [CH2]COC + [CH2]OP(=O)(OC)OC | 91.3
C-O: [CH2]CCOC + COP([O])(=O)OC | 92.6
O-P: COCCC[O] + CO[P](=O)OC | 112.4
O-P: COCCCO[P](=O)OC + C[O] | 112.7
C-O: COCCCOP([O])(=O)OC + [CH3] | 90.0
C-H: [CH2]OCCCOP(=O)(OC)OC + [H] | 96.3
C-H: CO[CH]CCOP(=O)(OC)OC + [H] | 94.4
C-H: COCC[CH]OP(=O)(OC)OC + [H] | 98.2
C-H: [CH2]OP(=O)(OC)OCCCOC + [H] | 99.3

C=Cc1cccc(C(=O)CC(C)(C)C)c1:

C-C: [CH]=C + CC(C)(C)CC(=O)c1c[c]ccc1 | 115.9
C-C: C=Cc1c[c]ccc1 + CC(C)(C)C[C]=O | 96.6
C-C: C=Cc1cccc([C]=O)c1 + [CH2]C(C)(C)C | 83.7
C-C: [CH2]C(=O)c1cccc(C=C)c1 + C[C](C)C | 80.5
C-C: C=Cc1cccc(C(=O)C[C](C)C)c1 + [CH3] | 85.9
C-H: [CH]=Cc1cccc(C(=O)CC(C)(C)C)c1 + [H] | 110.8
C-H: C=[C]c1cccc(C(=O)CC(C)(C)C)c1 + [H] | 103.4
C-H: C=Cc1[c]ccc(C(=O)CC(C)(C)C)c1 + [H] | 112.3
C-H: C=Cc1c[c]cc(C(=O)CC(C)(C)C)c1 + [H] | 112.7
C-H: C=Cc1cc[c]c(C(=O)CC(C)(C)C)c1 + [H] | 111.9
C-H: C=Cc1cccc(C(=O)[CH]C(C)(C)C)c1 + [H] | 92.3
C-H: [CH2]C(C)(C)CC(=O)c1cccc(C=C)c1 + [H] | 102.2
C-H: C=Cc1[c]c(C(=O)CC(C)(C)C)ccc1 + [H] | 110.7

C=CCCC=CCCl:

C-C: [CH]=C + [CH2]CC=CCCl | 100.5
C-C: [CH2]C=C + [CH2]C=CCCl | 60.0
C-C: [CH2]CC=C + [CH]=CCCl | 102.0
C-C: [CH]=CCCC=C + [CH2]Cl | 99.5
C-Cl: [CH2]C=CCCC=C + [Cl] | 69.8
C-H: [CH]=CCCC=CCCl + [H] | 111.0
C-H: C=[C]CCC=CCCl + [H] | 107.8
C-H: C=C[CH]CC=CCCl + [H] | 85.6
C-H: C=CC[CH]C=CCCl + [H] | 85.2
C-H: C=CCC[C]=CCCl + [H] | 108.6
C-H: C=CCCC=[C]CCl + [H] | 108.7
C-H: C=CCCC=C[CH]Cl + [H] | 85.8